Acidities, computed (gas phase, 298.15 K, machine-learned potential, ±1.9 kJ/mol)

Nc1cc(Cl)n[nH]1:

ion formed: atom; deprotonation enthalpy (kJ/mol)
- Nc1cc(Cl)n[n-]1: N; 1439
- [NH-]c1cc(Cl)n[nH]1: N; 1477

Nc1cc(O)[nH]n1:

- Nc1cc([O-])[nH]n1: O; 1423
- Nc1cc(O)[n-]n1: N; 1464
- [NH-]c1cc(O)[nH]n1: N; 1561

O=C(O)c1cc[nH]n1:

- O=C(O)c1cc[n-]n1: N; 1395
- O=C([O-])c1cc[nH]n1: O; 1446

O=C(O)c1ccn[nH]1:

- O=C([O-])c1ccn[nH]1: O; 1391
- O=C(O)c1ccn[n-]1: N; 1435

O=Cc1cc(F)n[nH]1:

- O=Cc1cc(F)n[n-]1: N; 1393

O=Cc1cc(O)[nH]n1:

- O=Cc1cc([O-])[nH]n1: O; 1376
- O=Cc1cc(O)[n-]n1: N; 1397

O=Cc1cc(O)n[nH]1:

- O=Cc1cc(O)n[n-]1: N; 1411
- O=Cc1cc([O-])n[nH]1: O; 1441

O=Cc1ccn[nH]1:

- O=Cc1ccn[n-]1: N; 1420

O=[N+]([O-])c1cc[nH]n1:

- O=[N+]([O-])c1cc[n-]n1: N; 1389

O=[N+]([O-])c1ccn[nH]1:

- O=[N+]([O-])c1ccn[n-]1: N; 1389

OB(O)c1cc[nH]n1:

- OB(O)c1cc[n-]n1: N; 1445
- [O-]B(O)c1cc[nH]n1: O; 1511

OB(O)c1ccn[nH]1:

- OB(O)c1ccn[n-]1: N; 1445
- [O-]B(O)c1ccn[nH]1: O; 1446